Calculated electron affinities of radicals (isolated molecules, 298.15 K, ±2 kJ/mol)

| radical | anion | electron affinity (kJ/mol) |
| --- | --- | --- |
| [O]C1CCCCC1Cc1ccccc1 | [O-]C1CCCCC1Cc1ccccc1 | 217.7 |
| [O]C1CCCCC1Cl | [O-]C1CCCCC1Cl | 233.8 |
| [O]C1CCCCC1F | [O-]C1CCCCC1F | 220.4 |
| OC1CCCCC1[S] | OC1CCCCC1[S-] | 240.6 |
| [O]CC1CCCCC1Br | [O-]CC1CCCCC1Br | 217.5 |
| [O]CC1CCCCC1C(F)(F)F | [O-]CC1CCCCC1C(F)(F)F | 214.0 |
| [O]CC1CCCCC1C1CC1 | [O-]CC1CCCCC1C1CC1 | 187.2 |
| [O]CC1CCCCC1CO | [O-]CC1CCCCC1CO | 264.1 |